# Computed proton affinities (gas phase, 298.15 K, machine-learned potential, ±0.5 kcal/mol)

## O=CCC(CCO)C1CCC1

ion formed: atom, proton affinity (kcal/mol)
- OCCC(CC=[OH+])C1CCC1: O, 212.4

## O=CCC(CCl)CC(F)F

- [OH+]=CCC(CCl)CC(F)F: O, 194.0

## O=CCC(CCl)COc1ccccc1

- O=CCC(CCl)C[OH+]c1ccccc1: O, 207.3
- [OH+]=CCC(CCl)COc1ccccc1: O, 204.6

## O=CCC(CF)CC(F)(F)F

- [OH+]=CCC(CF)CC(F)(F)F: O, 192.3

## O=CCC(CF)CCCO

- OCCCC(CF)CC=[OH+]: O, 210.5
- O=CCC(CF)CCC[OH2+]: O, 207.2

## O=CCC(CF)COc1ccccc1

- [OH+]=CCC(CF)COc1ccccc1: O, 207.4
- O=CCC(CF)C[OH+]c1ccccc1: O, 206.1